Distorted molecules: calculated positions (Å) and forces (eV/Å, ±0.009); atoms in the order of the SMILES, hydrogens last

**N/C=C/C=C/C=C/Br**

Energy above the relaxed shape: 0.943 eV

atom x y z Fx Fy Fz
N1 -3.588 1.273 0.250 3.822 -4.874 4.979
C2 -2.301 1.030 -0.282 0.033 -1.449 3.448
C3 -1.271 0.355 0.364 -0.964 0.927 0.142
C4 -0.034 0.070 -0.324 0.448 -0.931 2.171
C5 1.055 -0.559 0.239 -2.923 0.777 0.055
C6 2.166 -0.931 -0.498 3.797 0.473 -1.986
C7 3.312 -1.453 0.014 -1.540 -0.276 1.470
Br8 4.829 -1.806 -0.981 0.355 -0.058 -0.236
H9 -4.034 2.042 0.029 -2.397 4.724 -1.988
H10 -3.511 1.279 1.338 -0.402 -0.265 -2.658
H11 -2.237 1.248 -1.272 0.474 0.652 -2.702
H12 -1.329 0.069 1.452 -0.168 0.364 -1.250
H13 0.031 0.351 -1.320 0.068 0.449 -1.837
H14 0.978 -0.836 1.273 0.151 -0.196 0.415
H15 2.359 -0.564 -1.541 -1.027 -0.422 0.766
H16 3.343 -1.758 1.077 0.272 0.108 -0.790

**C=CC[C@@H](C=C)O/C=C/N**

Energy above the relaxed shape: 5.102 eV

atom x y z Fx Fy Fz
C1 2.476 0.300 -2.529 7.014 -3.767 -10.987
C2 1.723 0.786 -1.733 -9.832 6.097 6.813
C3 1.732 0.792 -0.207 3.809 -14.160 -7.003
C4 0.744 0.061 0.454 -7.089 -4.826 -2.459
C5 0.854 -0.194 1.854 0.233 -4.514 2.037
C6 0.830 -1.458 2.456 0.166 0.609 -1.671
O7 -0.563 0.844 0.194 0.768 0.592 -0.362
C8 -1.799 0.291 0.455 0.460 -0.774 0.815
C9 -2.881 0.426 -0.369 4.744 0.052 1.555
N10 -4.043 -0.211 -0.192 -5.461 2.564 -2.678
H11 2.344 0.544 -3.806 0.238 -0.904 3.952
H12 3.374 -0.314 -2.356 -0.495 0.386 0.260
H13 0.776 1.391 -2.090 1.962 -1.111 0.409
H14 1.908 1.589 0.095 2.670 13.061 5.145
H15 2.739 0.073 -0.021 -2.093 1.995 0.033
H16 0.452 -1.039 -0.129 1.263 2.832 1.436
H17 0.997 0.663 2.392 0.475 1.956 1.852
H18 0.641 -2.381 1.804 0.325 1.548 0.848
H19 1.084 -1.720 3.514 -0.504 0.851 -1.012
H20 -1.748 -0.278 1.411 -0.774 0.313 -0.699
H21 -2.645 0.875 -1.291 -0.298 0.681 -1.065
H22 -4.893 0.532 -0.395 2.553 -2.638 0.622
H23 -4.209 -0.549 0.697 -0.132 -0.840 2.158

**COC(=O)/C=C(/O)CC1CC1**

Energy above the relaxed shape: 7.734 eV

atom x y z Fx Fy Fz
C1 -3.125 -2.534 -0.239 2.622 10.762 7.566
O2 -1.865 -2.138 -0.608 4.675 -4.341 -6.086
C3 -0.793 -1.483 -0.013 -9.585 2.530 1.745
O4 -1.476 -0.823 0.875 5.699 0.147 0.390
C5 0.388 -1.386 -0.864 0.734 -0.886 -0.442
C6 1.418 -0.578 -0.442 2.436 -4.905 -6.378
O7 2.862 -0.674 -1.115 -6.233 -2.635 -3.175
C8 1.386 0.322 0.539 3.129 1.637 8.686
C9 1.450 1.785 0.232 -2.092 -5.986 -1.612
C10 0.978 2.672 1.135 -1.725 5.314 1.321
C11 0.131 2.312 -0.142 -3.727 0.150 -0.401
H12 -3.628 -1.394 -0.281 0.004 -2.991 0.115
H13 -3.654 -3.166 -0.704 -2.787 -5.048 -4.110
H14 -3.042 -2.625 0.876 -0.767 -0.659 -0.808
H15 0.310 -2.091 -1.798 0.605 1.457 2.101
H16 2.475 -1.316 -2.078 2.214 2.849 4.182
H17 2.405 0.150 1.179 -1.613 0.121 -1.438
H18 0.704 -0.044 1.399 0.127 1.281 -1.706
H19 2.118 2.000 -0.460 3.534 1.068 -2.499
H20 0.574 2.391 2.070 -0.170 -0.349 0.711
H21 1.478 3.675 1.099 -0.825 -0.930 0.332
H22 0.071 3.009 -1.000 0.292 -0.208 0.949
H23 -0.940 1.659 -0.119 3.449 1.622 0.554

**O=C(NCCl)Nc1ccccc1**

Energy above the relaxed shape: 0.407 eV

atom x y z Fx Fy Fz
O1 0.845 -2.104 2.411 -0.938 1.369 -2.039
C2 0.444 -1.235 1.595 1.331 -1.287 2.890
N3 0.408 0.086 1.990 -0.551 0.982 -1.362
C4 1.201 0.552 3.047 0.834 -1.488 0.491
Cl5 2.891 0.979 2.578 0.418 0.075 -0.372
N6 -0.009 -1.525 0.353 -0.366 -2.233 0.175
C7 -0.370 -0.655 -0.677 1.011 0.550 -0.133
C8 0.559 0.319 -1.086 0.626 -0.072 0.579
C9 0.265 1.206 -2.092 -3.871 -1.914 -0.424
C10 -1.000 1.098 -2.775 0.844 -1.499 1.457
C11 -1.873 0.049 -2.394 0.861 1.332 -0.093
C12 -1.570 -0.792 -1.328 -0.359 0.215 -0.391
H13 0.189 0.764 1.252 0.129 -0.434 0.630
H14 1.342 -0.246 3.786 -0.339 0.330 -0.297
H15 0.860 1.449 3.483 -0.770 0.766 0.330
H16 -0.173 -2.546 0.240 0.206 1.376 0.073
H17 1.543 0.391 -0.592 -0.645 -0.199 -0.221
H18 0.910 1.935 -2.353 2.064 2.171 -0.807
H19 -1.280 1.743 -3.578 0.028 0.373 -0.274
H20 -2.823 -0.027 -2.874 -0.406 -0.146 -0.280
H21 -2.288 -1.517 -0.997 -0.110 -0.264 0.070

**CSCC#CB(O)O**

Energy above the relaxed shape: 4.841 eV

atom x y z Fx Fy Fz
C1 0.281 2.153 -1.277 -2.895 10.278 0.387
S2 -0.470 2.655 0.518 1.672 -1.092 -2.680
C3 0.573 1.340 1.274 -11.364 -2.833 -1.812
C4 0.119 -0.047 0.940 2.462 6.665 0.832
C5 -0.160 -1.107 0.567 -2.567 -7.504 -2.266
B6 -0.624 -2.551 0.015 7.315 -0.442 2.020
O7 0.325 -3.644 -0.015 -8.637 -0.903 -2.808
O8 -1.647 -2.867 -0.633 -7.792 3.447 -1.300
H9 -0.127 1.305 -1.432 -1.640 -6.076 -1.261
H10 -0.318 3.037 -2.107 1.782 -2.781 2.465
H11 1.254 2.515 -1.209 1.737 -0.554 -0.154
H12 1.468 1.450 1.198 10.284 1.600 -0.435
H13 0.074 1.388 2.138 -0.299 0.710 4.490
H14 1.033 -3.328 0.315 8.166 2.917 3.669
H15 -2.279 -2.001 -0.462 1.775 -3.432 -1.145

**CC[C@@H]1CC[C@H](c2ccc([N+](=O)[O-])cc2)C1**

Energy above the relaxed shape: 0.511 eV

atom x y z Fx Fy Fz
C1 -0.234 4.293 -0.467 0.185 -0.038 -0.088
C2 0.684 3.548 0.492 2.661 -0.687 -1.459
C3 0.087 2.249 1.011 0.302 -0.043 -0.150
C4 0.992 1.516 2.017 0.001 0.012 0.015
C5 0.691 0.010 1.857 -0.007 -0.023 -0.008
C6 -0.399 -0.083 0.767 -0.005 0.020 0.026
C7 -0.390 -1.358 -0.027 -0.023 -0.024 -0.030
C8 -1.520 -2.175 -0.075 0.003 0.019 0.029
C9 -1.531 -3.351 -0.813 -0.013 0.005 -0.005
C10 -0.388 -3.702 -1.510 -0.002 -0.007 0.001
N11 -0.385 -4.941 -2.294 -0.032 -0.034 -0.015
O12 0.644 -5.237 -2.884 0.002 0.008 0.002
O13 -1.413 -5.604 -2.312 0.029 0.023 0.009
C14 0.757 -2.918 -1.491 -0.019 0.014 0.023
C15 0.744 -1.748 -0.747 0.030 0.014 0.002
C16 -0.180 1.190 -0.056 -0.035 -0.033 0.003
H17 -0.449 3.696 -1.352 -0.005 0.003 -0.004
H18 0.215 5.228 -0.799 0.000 -0.005 0.009
H19 -1.184 4.531 0.013 0.020 -0.028 0.042
H20 1.824 3.275 -0.102 -3.267 0.788 1.728
H21 0.927 4.192 1.341 0.185 -0.043 -0.104
H22 -0.867 2.478 1.499 -0.008 0.060 -0.007
H23 2.037 1.720 1.776 -0.027 0.010 -0.010
H24 0.827 1.868 3.034 -0.003 -0.005 0.007
H25 0.362 -0.458 2.783 0.001 0.002 -0.003
H26 1.583 -0.526 1.531 -0.003 0.004 0.006
H27 -1.376 0.004 1.250 0.002 -0.008 -0.006
H28 -2.405 -1.887 0.477 0.010 -0.006 -0.010
H29 -2.400 -3.988 -0.856 0.004 -0.002 0.001
H30 1.626 -3.228 -2.047 0.022 -0.006 -0.018
H31 1.633 -1.131 -0.727 -0.012 -0.007 0.001
H32 0.706 1.077 -0.690 -0.001 0.022 0.015
H33 -1.028 1.417 -0.702 0.005 -0.003 -0.002

**COC/C=N/C(=O)Cc1ccco1**

Energy above the relaxed shape: 1.733 eV

atom x y z Fx Fy Fz
C1 -0.539 0.276 2.523 -0.002 0.017 0.004
O2 0.790 0.652 2.832 -0.021 -0.033 0.017
C3 1.314 1.546 1.880 -0.008 0.036 -0.014
C4 1.592 0.859 0.577 0.001 0.008 -0.036
N5 1.222 1.359 -0.531 0.010 -0.014 0.030
C6 1.581 0.689 -1.716 0.014 -0.014 0.052
O7 2.720 0.601 -2.100 -0.061 0.005 -0.013
C8 0.391 0.183 -2.511 -0.272 0.059 0.014
C9 -0.549 -0.616 -1.685 6.704 -1.093 -1.220
C10 -1.731 -0.655 -1.307 -10.970 10.325 -3.807
C11 -2.179 -1.612 -0.526 -0.021 -4.207 2.867
C12 -1.029 -2.311 -0.383 0.788 -1.083 0.514
O13 -0.020 -1.720 -1.080 1.405 -1.527 0.623
H14 -1.197 1.149 2.520 0.002 0.002 -0.003
H15 -0.860 -0.416 3.295 0.003 -0.003 0.004
H16 -0.608 -0.216 1.549 0.010 -0.006 0.002
H17 0.644 2.393 1.706 0.005 -0.009 -0.004
H18 2.255 1.916 2.290 0.011 -0.001 -0.002
H19 2.126 -0.093 0.633 -0.005 0.000 0.000
H20 0.782 -0.397 -3.345 -0.034 -0.012 0.022
H21 -0.145 1.046 -2.903 -0.003 0.034 -0.023
H22 -2.525 0.278 -1.710 2.326 -2.712 1.169
H23 -3.131 -1.853 -0.088 0.004 0.270 -0.188
H24 -0.769 -3.207 0.149 0.117 -0.041 -0.008

**N#Cc1ccc(C/C(=N\O)C(=O)O)cc1**

Energy above the relaxed shape: 1.501 eV

atom x y z Fx Fy Fz
N1 -3.192 -2.321 -3.529 -17.656 -8.852 -15.654
C2 -2.478 -1.963 -2.896 17.557 8.795 15.565
C3 -1.472 -1.460 -2.006 0.123 0.061 0.111
C4 -0.635 -0.422 -2.420 -0.074 -0.080 0.041
C5 0.335 0.061 -1.556 0.036 0.024 0.019
C6 0.486 -0.484 -0.281 -0.005 0.000 -0.014
C7 1.532 0.062 0.664 0.008 0.008 0.007
C8 0.941 1.107 1.560 0.014 -0.022 -0.019
N9 0.890 2.365 1.337 -0.013 0.013 0.011
O10 1.460 2.723 0.129 0.010 0.014 -0.004
C11 0.305 0.679 2.853 0.011 0.029 -0.001
O12 0.280 -0.472 3.191 -0.003 -0.027 0.009
O13 -0.225 1.656 3.591 -0.010 -0.016 0.011
C14 -0.355 -1.521 0.124 0.016 -0.006 0.035
C15 -1.330 -2.011 -0.731 -0.010 0.052 -0.110
H16 -0.751 -0.005 -3.409 0.007 0.007 -0.008
H17 0.983 0.869 -1.869 -0.003 -0.006 0.002
H18 1.913 -0.738 1.294 0.000 -0.008 0.003
H19 2.353 0.502 0.103 -0.007 0.003 -0.001
H20 1.368 3.680 0.122 -0.002 -0.010 0.000
H21 -0.086 2.489 3.117 0.001 0.020 -0.008
H22 -0.244 -1.937 1.116 0.000 0.006 -0.004
H23 -1.980 -2.815 -0.421 0.000 -0.004 0.010